Computed conformers (isolated molecules, atoms numbered as in the SMILES, hydrogens last, from a machine-learned potential, ±0.1 kcal/mol)

**C[C@H]([C@H]1C[C@@H]2[C@H]1CC[C@@]2(CN)N(C)C)C(F)(F)N(O)C#N**

conformer: shape | ΔE (kcal/mol)
1: C1-C2-C3-C4 58°; C8-C9-C10-N11 -176°; C9-C10-N11-H37 -50°; C8-C9-N12-C13 -60°; C1-C2-C15-F16 176° | 0.00
2: C1-C2-C3-C4 59°; C8-C9-C10-N11 67°; C9-C10-N11-H37 42°; C8-C9-N12-C13 50°; C1-C2-C15-F16 70° | 1.14
3: C1-C2-C3-C4 57°; C8-C9-C10-N11 -175°; C9-C10-N11-H37 -74°; C8-C9-N12-C13 147°; C1-C2-C15-F16 -179° | 1.20
4: C1-C2-C3-C4 59°; C8-C9-C10-N11 -167°; C9-C10-N11-H37 51°; C8-C9-N12-C13 -56°; C1-C2-C15-F16 60° | 1.84
5: C1-C2-C3-C4 60°; C8-C9-C10-N11 -165°; C9-C10-N11-H37 163°; C8-C9-N12-C13 177°; C1-C2-C15-F16 178° | 2.95

**C[C@H]([C@H]1C[C@@H]2[C@@H]1CC[C@]2(CN)N(C)C)C(F)(F)N(O)C#N**

1: C1-C2-C3-C4 59°; C8-C9-C10-N11 -66°; C9-C10-N11-H37 -47°; C8-C9-N12-C13 -57°; C1-C2-C15-F16 -55° | 0.00
2: C1-C2-C3-C4 59°; C8-C9-C10-N11 -70°; C9-C10-N11-H37 77°; C8-C9-N12-C13 -57°; C1-C2-C15-F16 -55° | 0.17
3: C1-C2-C3-C4 56°; C8-C9-C10-N11 169°; C9-C10-N11-H37 -60°; C8-C9-N12-C13 -171°; C1-C2-C15-F16 -56° | 1.10
4: C1-C2-C3-C4 64°; C8-C9-C10-N11 159°; C9-C10-N11-H37 -163°; C8-C9-N12-C13 -174°; C1-C2-C15-F16 63° | 2.00
5: C1-C2-C3-C4 -61°; C8-C9-C10-N11 175°; C9-C10-N11-H37 -70°; C8-C9-N12-C13 61°; C1-C2-C15-F16 58° | 4.03

**C/N=C(\O)C[N+](=O)[O-]**

1: N2-C3-O4-H12 170°; N2-C3-C5-N6 -134°; C3-C5-N6-O7 -55°; hydrogen bond O4-H···O7 1.89 Å | 0.00
2: N2-C3-O4-H12 7°; N2-C3-C5-N6 -114°; C3-C5-N6-O7 -159° | 2.29

**C=C[C@H](OC)S/C=C\CC(=O)O**

1: C1-C2-C3-O4 3°; C2-C3-O4-C5 168°; C2-C3-S6-C7 64°; C3-S6-C7-C8 169°; C7-C8-C9-C10 -163° | 0.00
2: C1-C2-C3-O4 2°; C2-C3-O4-C5 167°; C2-C3-S6-C7 60°; C3-S6-C7-C8 -159°; C7-C8-C9-C10 152° | 0.02
3: C1-C2-C3-O4 7°; C2-C3-O4-C5 173°; C2-C3-S6-C7 67°; C3-S6-C7-C8 135°; C7-C8-C9-C10 -116° | 0.67
4: C1-C2-C3-O4 4°; C2-C3-O4-C5 170°; C2-C3-S6-C7 65°; C3-S6-C7-C8 158°; C7-C8-C9-C10 103° | 0.89
5: C1-C2-C3-O4 3°; C2-C3-O4-C5 168°; C2-C3-S6-C7 62°; C3-S6-C7-C8 -167°; C7-C8-C9-C10 -107° | 0.90

**CN(C)C(C)(C)CC#N**

1: C1-N2-C4-C5 -49°; N2-C4-C7-C8 179° | 0.00
2: C1-N2-C4-C5 175°; N2-C4-C7-C8 180° | 0.08
3: C1-N2-C4-C5 -178°; N2-C4-C7-C8 56° | 0.56

**CP(C)/C=C/[C@H]1C[C@@H]1c1ccncc1**

1: C1-P2-C4-C5 129°; C4-C5-C6-C7 149°; C7-C8-C9-C10 -29° | 0.00
2: C1-P2-C4-C5 -130°; C4-C5-C6-C7 12°; C7-C8-C9-C10 -31° | 1.17
3: C1-P2-C4-C5 133°; C4-C5-C6-C7 -84°; C7-C8-C9-C10 -144° | 2.80